**Geometry, computed (gas phase, Å, at the energy minimum)**

29
C12H13ClO2S
H 2.9551 0.7547 -2.1721
C -3.1116 -0.9202 -1.9075
H -2.4085 -3.1439 0.5279
Cl -3.9155 -0.8222 -3.4395
H 3.7656 2.2328 -1.6776
O 0.8734 2.0098 -0.4204
C -3.0959 -2.1283 -1.2235
H 3.4427 0.3548 0.3766
H -1.3474 0.9960 0.2371
H 3.5020 1.9972 0.9897
H -0.7508 -2.1723 2.0436
C 2.0413 1.6972 -0.5140
C 1.9123 0.8135 1.8340
C 2.8224 1.1969 0.6838
C -2.4442 -2.1993 0.0006
C 1.0136 -0.3525 1.5079
S 1.4468 -1.6364 0.5992
C 2.7877 1.7726 -1.8160
O -0.1665 -0.1881 2.1004
C -1.8265 -1.0769 0.5454
H 2.5098 0.5305 2.7028
H 1.2804 1.6523 2.1191
C -2.4889 0.2058 -1.3889
H 2.2077 2.3227 -2.5502
H -1.8992 -0.9748 2.6910
C -1.1806 -1.1817 1.9004
C -1.8514 0.1244 -0.1560
H -3.5743 -2.9969 -1.6508
H -2.4994 1.1324 -1.9430

Structure: CC(=O)CCC(=S)OCc1ccc(Cl)cc1